**Electron affinities of radicals, calculated (isolated molecules, 298.15 K, machine-learned potential, ±0.02 eV)**

| radical | anion | electron affinity (eV) |
| --- | --- | --- |
| CC(C)CC([NH])(C#N)C1CCC1 | CC(C)CC([NH-])(C#N)C1CCC1 | 1.864 |
| [CH2]S(=O)C=COCC(=C)OC(F)(F)F | C=C(COC=CS([CH2-])=O)OC(F)(F)F | 2.069 |
| Fc1ccc(Cc2cccc([S])c2)cc1 | Fc1ccc(Cc2cccc([S-])c2)cc1 | 2.510 |
| [CH2]S(=O)(=O)c1nc(Br)c[nH]1 | [CH2-]S(=O)(=O)c1nc(Br)c[nH]1 | 2.805 |
| CS(=O)(=O)C1=NC(Br)=C[N]1 | CS(=O)(=O)c1nc(Br)c[n-]1 | 3.774 |